Dissociation curves (computed, gas phase, molecules kept rigid in the shapes that they have in contact, zero with the same shapes far apart, machine-learned potential, ±0.1 kcal/mol)

**F/C=C/CCl and 2-pyridone (O=c1cccc[nH]1), Cl···H**

| distance (Å) | interaction energy (kcal/mol) |
| --- | --- |
| 1.99 | -5.5 |
| 2.19 | -9.3 |
| 2.39 | -10.1 |
| 2.59 | -9.7 |
| 2.79 | -8.6 |
| 3.09 | -6.9 |
| 3.39 | -5.4 |
| 3.89 | -3.5 |
| 4.39 | -2.4 |
| 5.39 | -1.2 |
| 6.39 | -0.6 |
| 8.39 | -0.2 |

**C=CF and toluene (Cc1ccccc1), C···C**

| distance (Å) | interaction energy (kcal/mol) |
| --- | --- |
| 3.05 | -1.6 |
| 3.25 | -3.1 |
| 3.45 | -3.5 |
| 3.65 | -3.3 |
| 3.85 | -2.9 |
| 4.15 | -2.2 |
| 4.45 | -1.6 |
| 4.95 | -1.0 |
| 5.45 | -0.6 |
| 6.45 | -0.2 |
| 7.45 | -0.1 |
| 9.45 | 0.0 |

**FCBr and tetrahydrofuran (C1CCOC1), Br···C**

| distance (Å) | interaction energy (kcal/mol) |
| --- | --- |
| 3.52 | -2.4 |
| 3.72 | -5.0 |
| 3.92 | -5.6 |
| 4.12 | -5.3 |
| 4.32 | -4.6 |
| 4.62 | -3.5 |
| 4.92 | -2.6 |
| 5.42 | -1.6 |
| 5.92 | -1.0 |
| 6.92 | -0.4 |
| 7.92 | -0.2 |
| 9.92 | -0.1 |

**acetate (CC(=O)[O-]) and N-methylacetamide (CNC(C)=O), O···H**

| distance (Å) | interaction energy (kcal/mol) |
| --- | --- |
| 1.33 | -16.7 |
| 1.53 | -25.8 |
| 1.73 | -27.8 |
| 1.93 | -26.7 |
| 2.13 | -24.5 |
| 2.43 | -20.7 |
| 2.73 | -17.4 |
| 3.23 | -13.1 |
| 3.73 | -10.3 |
| 4.73 | -6.8 |
| 5.73 | -4.7 |
| 7.73 | -2.8 |

**C#C[C@@H](F)Cl and dimethylamine (CNC), H···N**

| distance (Å) | interaction energy (kcal/mol) |
| --- | --- |
| 1.81 | -2.4 |
| 2.01 | -5.2 |
| 2.21 | -5.8 |
| 2.41 | -5.5 |
| 2.61 | -4.8 |
| 2.91 | -3.6 |
| 3.21 | -2.7 |
| 3.71 | -1.6 |
| 4.21 | -1.0 |
| 5.21 | -0.4 |
| 6.21 | -0.2 |
| 8.21 | -0.1 |

**FC(F)(F)CP and methanol (CO), P···O**

| distance (Å) | interaction energy (kcal/mol) |
| --- | --- |
| 3.03 | -2.8 |
| 3.23 | -4.1 |
| 3.43 | -4.4 |
| 3.63 | -4.2 |
| 3.83 | -3.8 |
| 4.13 | -3.0 |
| 4.43 | -2.3 |
| 4.93 | -1.5 |
| 5.43 | -1.0 |
| 6.43 | -0.4 |
| 7.43 | -0.2 |
| 9.43 | -0.1 |